## Calculated geometry and vibrations of C#Cc1cccc2cccc(CNc3nnncc3/C=N/O)c12, C17H13N5O (gas phase, Å, at the energy minimum)

Harmonic vibrations (cm^-1): 18, 25, 44, 69, 100, 122, 135, 153, 166, 171, 185, 200, 223, 285, 326, 348, 366, 373, 399, 417, 420, 460, 474, 478, 486, 510, 541, 555, 578, 607, 608, 612, 625, 642, 653, 676, 686, 704, 773, 783, 799, 804, 808, 813, 847, 922, 936, 943, 951, 978, 979, 989, 997, 1014, 1017, 1032, 1053, 1086, 1119, 1136, 1138, 1176, 1190, 1208, 1234, 1251, 1269, 1286, 1295, 1318, 1341, 1356, 1386, 1397, 1414, 1447, 1463, 1466, 1487, 1494, 1506, 1550, 1609, 1624, 1630, 1634, 1660, 1673, 2147, 3106, 3123, 3159, 3174, 3178, 3181, 3192, 3195, 3207, 3210, 3452, 3526, 3826
Zero-point energy: 7.402 eV
Entropy at 298.15 K (vibrations below 60 cm^-1 counted as 60): 582.5 J/(mol K)
Rotational constants (GHz): 0.376, 0.214, 0.158

36
C#Cc1cccc2cccc(CNc3nnncc3/C=N/O)c12 C17H13N5O
H -3.390 2.371 -0.433
H -3.170 -3.466 -0.101
H -1.130 -4.275 1.045
C -1.712 -0.430 0.581
C -0.364 -2.285 1.382
N 4.437 -1.674 -0.871
C -2.027 0.956 0.367
C -3.834 -0.966 -0.568
N 2.723 -1.370 0.645
C -0.538 -0.927 1.236
N 1.394 0.508 0.691
H 0.189 0.787 2.335
C 2.394 -0.172 0.113
C -2.431 -2.772 0.278
C 3.109 0.322 -1.003
H -4.522 -1.725 -0.918
C 4.129 -0.499 -1.433
H 3.462 1.838 -2.544
N 3.716 -2.081 0.158
H -4.997 0.678 -1.275
C 2.838 1.567 -1.695
C -3.190 1.318 -0.292
H 4.744 -0.217 -2.279
C -0.613 3.054 1.117
H 1.110 1.371 0.247
H -0.067 3.909 1.433
H 1.020 3.908 -1.799
C -1.308 -3.218 0.912
N 1.877 2.330 -1.329
C -2.657 -1.385 0.097
C -4.099 0.361 -0.765
C -1.215 2.055 0.800
H 0.542 -2.638 1.854
H 1.213 -0.644 2.399
O 1.794 3.455 -2.143
C 0.574 -0.046 1.756